Computed geometry (isolated molecules, Å, at the energy minimum)

16
C4H8O2S2
H -1.675 0.129 -1.261
H -2.904 0.429 0.015
H 2.027 1.473 -0.947
H 2.269 -1.326 0.672
C -2.273 -0.315 -0.468
C 0.776 1.021 0.684
H -2.878 -1.138 -0.841
S -1.162 -1.004 0.764
C 1.567 0.584 -0.517
S 3.009 -0.386 0.068
H 1.196 1.880 1.196
C -0.336 0.502 1.214
O 0.836 -0.022 -1.531
H 0.525 -0.880 -1.182
H -0.769 0.948 2.101
O -0.208 -1.893 0.031

Structure: C[S@@](=O)/C=C\[C@H](O)S

20
C7H10ClNO
N 0.016 1.165 2.134
C 1.368 -1.192 -1.677
H -0.421 -1.436 -2.976
H -0.527 -2.314 -1.386
C -0.073 -1.519 -1.958
O -2.223 1.524 2.557
H 1.045 1.743 0.384
C 0.281 -0.259 -1.224
H 0.108 -1.134 0.700
C 0.850 0.849 0.985
Cl 0.564 2.296 3.262
H -2.195 -0.461 0.623
H 1.989 -0.890 -2.506
C -1.454 0.331 0.554
H 1.799 0.425 1.307
H 1.873 -1.770 -0.917
H -1.800 1.052 -0.191
C -0.036 -0.154 0.238
H 0.177 0.666 -1.779
C -1.340 1.078 1.870

Structure: O=C1C[C@@H](C2CC2)CN1Cl

30
C10H13F2NO3S
F -2.059 4.897 0.628
C 1.379 1.736 -0.162
C -1.574 -3.675 -0.942
C 0.987 3.003 0.238
H 2.623 -3.081 1.577
H -2.352 2.495 0.449
C 0.423 0.738 -0.331
S -0.678 -2.344 -1.676
C -0.769 4.635 0.961
H -2.238 -3.279 -0.178
C -1.306 2.278 0.295
F 0.002 5.599 0.389
H -0.683 4.756 2.041
H 1.725 3.782 0.359
H 1.274 -2.108 2.157
H -1.673 0.257 -0.333
O 0.277 -2.886 -2.597
C 0.261 -1.658 -0.276
H 2.417 1.504 -0.352
C -0.359 3.278 0.475
H -0.871 -4.391 -0.530
O 0.903 -0.484 -0.738
N 1.173 -2.651 0.145
H 1.768 -2.907 -0.634
H -2.152 -4.112 -1.752
H -0.443 -1.415 0.524
C -0.924 1.005 -0.121
O -1.619 -1.349 -2.102
C 1.952 -2.267 1.319
H 2.536 -1.357 1.165

Structure: CN[C@@H](Oc1ccc(C(F)F)cc1)S(C)(=O)=O

29
C14H10N4O
C 0.604 -3.473 -3.098
N -0.130 -0.717 -0.713
H 1.527 -2.800 -1.272
H -2.129 -2.088 -4.532
C -0.418 -3.285 -4.019
N -0.328 4.519 3.937
C 0.976 0.191 2.642
C -0.013 1.633 0.966
H -1.021 4.228 0.748
C 0.731 -0.712 0.344
C -1.210 -1.419 -2.723
H -0.316 1.854 -0.050
H -1.919 -0.614 -2.574
C -0.665 3.929 1.727
C -1.328 -2.250 -3.826
C 0.736 -2.647 -1.985
H -0.507 -3.935 -4.877
C -0.136 2.640 1.945
H -0.874 -0.042 -0.685
H 1.181 1.003 4.622
N 0.172 3.371 4.220
H 1.421 -0.768 2.863
C -0.180 -1.613 -1.799
O 1.604 -1.538 0.530
N -0.761 4.829 2.672
C 0.288 2.403 3.256
C 0.528 0.417 1.316
H 1.315 -4.275 -3.238
C 0.854 1.158 3.605

Structure: O=C(Nc1ccccc1)c1ccc2nnncc2c1

23
C9H10FNO2
H -2.546 -0.292 -2.895
H -0.007 2.069 1.348
H 3.480 -0.204 1.937
N 1.681 -0.308 0.091
C -2.946 -0.955 -0.904
H 2.862 -1.983 -0.121
C -2.274 -0.206 -1.853
C -1.260 0.645 -1.428
C -2.644 -0.881 0.443
C 0.202 1.638 0.369
O 2.531 1.607 0.910
H -0.724 1.237 -2.158
C -1.628 -0.022 0.847
C 1.570 0.983 0.486
H -3.197 -1.480 1.151
H 0.844 -0.841 -0.071
H 3.706 -0.422 -0.265
H 0.330 2.476 -0.317
O 3.301 -1.100 1.633
C -0.923 0.749 -0.078
F -3.926 -1.779 -1.304
H -1.380 0.048 1.898
C 2.947 -0.979 0.283

Structure: O=C(Cc1ccc(F)cc1)NCO

31
C13H18
H 0.220 -2.831 -1.282
H -1.388 -3.223 -1.873
H -1.849 0.425 -0.919
C -0.369 2.402 2.168
C -0.920 1.752 1.066
C 1.345 2.580 4.011
C 0.767 1.904 2.800
H 0.990 2.105 4.927
C 0.431 -1.824 -3.752
H -1.483 -1.106 -3.101
C -1.326 -1.605 -0.376
C -0.018 -0.167 -1.856
C -0.946 -0.117 -0.631
H 1.059 3.629 4.049
C 0.790 0.090 1.192
H -1.805 2.160 0.594
H 2.432 2.522 4.012
C 1.340 0.737 2.289
H -0.829 3.309 2.540
C -0.515 -1.366 -2.658
H 0.592 -1.041 -4.493
H 1.401 -2.087 -3.325
C -0.747 -2.401 -1.557
H -2.410 -1.707 -0.326
H 0.045 -2.702 -4.269
H 1.257 -0.814 0.822
H -0.931 -1.952 0.578
H -0.018 0.768 -2.416
C -0.354 0.586 0.561
H 1.011 -0.360 -1.534
H 2.228 0.333 2.758

Structure: Cc1ccc([C@@H]2CC[C@H](C)C2)cc1